**Proton affinities, computed (gas phase, 298.15 K, machine-learned potential, ±2 kJ/mol)**

C[Si](C)(C)C=C(O)CC(F)F

ion formed: atom, proton affinity (kJ/mol)
C[Si](C)(C)C=C([OH2+])CC(F)F: O, 791.8

C[Si](C)(C)C=C(O)Cc1ccccc1

C[Si](C)(C)C=C([OH2+])Cc1ccccc1: O, 805.3